**Electron affinities of radicals (calculated, gas phase, 298.15 K, from a machine-learned potential, ±0.02 eV)**

radical: anion, electron affinity (eV)
CC([CH]C(N)=O)CCO: CC([CH-]C(N)=O)CCO, 1.942
CC(CCO)CC([NH])=O: CC(CCO)CC([NH-])=O, 3.334
CC(CC[O])CCO: CC(CC[O-])CCO, 2.699
CC(CC[O])CN(C)C: CC(CC[O-])CN(C)C, 1.878
CC(CC[O])CS(C)(=O)=O: CC(CC[O-])CS(C)(=O)=O, 2.660
CC([CH]S(C)(=O)=O)CCO: CC([CH-]S(C)(=O)=O)CCO, 2.221
[CH2]S(=O)(=O)CC(C)CCO: [CH2-]S(=O)(=O)CC(C)CCO, 2.552
CC(CC[O])C[N+](=O)[O-]: CC(CC[O-])C[N+](=O)[O-], 2.518
CC([CH]C(=O)O)CCc1ccccc1: CC([CH-]C(=O)O)CCc1ccccc1, 1.950
CC(CCc1ccccc1)CC([O])=O: CC(CCc1ccccc1)CC(=O)[O-], 3.554
CC([CH]S(C)(=O)=O)CCc1ccccc1: CC([CH-]S(C)(=O)=O)CCc1ccccc1, 2.072
[CH2]S(=O)(=O)CC(C)CCc1ccccc1: [CH2-]S(=O)(=O)CC(C)CCc1ccccc1, 2.344
CC([CH]C#N)CCl: CC([CH-]C#N)CCl, 1.878
CC([CH]C(N)=O)CCl: CC([CH-]C(N)=O)CCl, 1.927
CC(CCl)CC([NH])=O: CC(CCl)CC([NH-])=O, 3.085